**Calculated enthalpies of homolysis (isolated molecules, 298.15 K, from a machine-learned potential, ±0.019 eV)**

CC=CC(C)C

bond,radicals formed,enthalpy of homolysis (eV)
C-C,[CH3] + [CH]=CC(C)C,4.395
C-C,[CH]=CC + C[CH]C,4.301
C-C,C[CH]C=CC + [CH3],3.211
C-H,[CH2]C=CC(C)C + [H],3.788
C-H,C[C]=CC(C)C + [H],4.690
C-H,CC=[C]C(C)C + [H],4.712
C-H,CC=C[C](C)C + [H],3.609
C-H,[CH2]C(C)C=CC + [H],4.421

C#CC(C=C)CCC=C

bond,radicals formed,enthalpy of homolysis (eV)
C-C,[C]#C + C=C[CH]CCC=C,4.770
C-C,C#C[CH]CCC=C + [CH]=C,3.847
C-C,C#C[CH]C=C + [CH2]CC=C,2.949
C-C,C#CC([CH2])C=C + [CH2]C=C,3.332
C-C,C#CC(C=C)C[CH2] + [CH]=C,4.356
C-H,[C]#CC(C=C)CCC=C + [H],5.760
C-H,C#C[C](C=C)CCC=C + [H],3.351
C-H,C#CC([C]=C)CCC=C + [H],4.732
C-H,[CH]=CC(C#C)CCC=C + [H],4.834
C-H,C#CC([CH]CC=C)C=C + [H],4.347
C-H,C#CC(C=C)C[CH]C=C + [H],3.709
C-H,C#CC(C=C)CC[C]=C + [H],4.671
C-H,[CH]=CCCC(C#C)C=C + [H],4.824

CNC(=O)CCl

bond,radicals formed,enthalpy of homolysis (eV)
C-N,[CH3] + [NH]C(=O)CCl,4.250
C-N,C[NH] + O=[C]CCl,4.284
C-C,CN[C]=O + [CH2]Cl,3.719
C-Cl,[CH2]C(=O)NC + [Cl],3.491
C-H,[CH2]NC(=O)CCl + [H],4.072
N-H,C[N]C(=O)CCl + [H],4.760
C-H,CNC(=O)[CH]Cl + [H],4.051

Cc1cc(N)no1

bond,radicals formed,enthalpy of homolysis (eV)
C-C,[CH3] + Nc1c[c]on1,4.854
C-N,Cc1c[c]no1 + [NH2],4.750
C-H,[CH2]c1cc(N)no1 + [H],3.907
C-H,Cc1[c]c(N)no1 + [H],5.248
N-H,Cc1cc([NH])no1 + [H],4.071

CC(=S)CC(=O)O

bond,radicals formed,enthalpy of homolysis (eV)
C-C,[CH3] + O=C(O)C[C]=S,3.768
C-C,C[C]=S + [CH2]C(=O)O,3.410
C-C,[CH2]C(C)=S + O=[C]O,3.176
C-O,CC(=S)C[C]=O + [OH],4.691
C-H,[CH2]C(=S)CC(=O)O + [H],3.652
C-H,CC(=S)[CH]C(=O)O + [H],3.552
O-H,CC(=S)CC([O])=O + [H],4.797

C#CCC(=S)OCO

bond,radicals formed,enthalpy of homolysis (eV)
C-C,[C]#C + [CH2]C(=S)OCO,4.840
C-C,C#C[CH2] + OCO[C]=S,3.321
C-O,C#CC[C]=S + [O]CO,4.126
C-O,C#CCC([O])=S + [CH2]O,2.886
C-O,C#CCC(=S)O[CH2] + [OH],4.363
C-H,[C]#CCC(=S)OCO + [H],5.800
C-H,C#C[CH]C(=S)OCO + [H],3.494
C-H,C#CCC(=S)O[CH]O + [H],4.277
O-H,C#CCC(=S)OC[O] + [H],4.530

O=C(O)C#[N+][O-]

bond,radicals formed,enthalpy of homolysis (eV)
C-O,O=[C]C#[N+][O-] + [OH],4.451
C-C,O=[C]O + [C]#[N+][O-],3.911
O-H,[O]C(=O)C#[N+][O-] + [H],4.810

CCc1cc(S)nnn1

bond,radicals formed,enthalpy of homolysis (eV)
C-C,[CH3] + [CH2]c1cc(S)nnn1,3.489
C-C,[CH2]C + Sc1c[c]nnn1,4.395
C-S,CCc1c[c]nnn1 + [SH],3.707
C-H,[CH2]Cc1cc(S)nnn1 + [H],4.432
C-H,C[CH]c1cc(S)nnn1 + [H],3.832
C-H,CCc1[c]c(S)nnn1 + [H],4.818
S-H,CCc1cc([S])nnn1 + [H],3.889